## Bonds broken and formed, calculated (gas phase, 298.15 K, bond dissociation enthalpies in kcal/mol, from a machine-learned potential, ±0.5 kcal/mol)

OCCC(O)=CC1CCC1 + F (hydrogen fluoride) -> FC1CCC1 (fluorocyclobutane) + C=C(O)CCO: ΔH 10.1 kcal/mol
  broken: C-C in OCCC(O)=CC1CCC1 104.2, F-H in F (hydrogen fluoride) 136.3
  formed: C-F in FC1CCC1 (fluorocyclobutane) 116.7, C-H in C=C(O)CCO 113.7

OCCC=C(O)CB(O)O + ClCl (chlorine) -> OCCC=C(O)Cl + OB(O)CCl: ΔH -14.8 kcal/mol
  broken: C-C in OCCC=C(O)CB(O)O 99.9, Cl-Cl in ClCl (chlorine) 57.8
  formed: C-Cl in OCCC=C(O)Cl 91.4, C-Cl in OB(O)CCl 81.1